Tautomeric equilibria, computed (gas phase, 298.15 K, ±0.018 eV)

{"tautomer_a": "NC(C(=O)O)C(F)(F)F", "tautomer_b": "NC(=C(O)O)C(F)(F)F", "delta_h_a_to_b_ev": 0.786, "delta_g_a_to_b_ev": 0.792}
{"tautomer_a": "NC(C(=O)O)C(F)(F)F", "tautomer_b": "N=C(C(O)O)C(F)(F)F", "delta_h_a_to_b_ev": 1.055, "delta_g_a_to_b_ev": 1.043}
{"tautomer_a": "CC(=O)c1cocc1CN", "tautomer_b": "C=C(O)c1cocc1CN", "delta_h_a_to_b_ev": 0.423, "delta_g_a_to_b_ev": 0.476}
{"tautomer_a": "O=CCNC(=O)NCS", "tautomer_b": "O=C(NC=CO)NCS", "delta_h_a_to_b_ev": 0.291, "delta_g_a_to_b_ev": 0.320}
{"tautomer_a": "O=CCNC(=O)NCS", "tautomer_b": "O=CCN=C(O)NCS", "delta_h_a_to_b_ev": 0.698, "delta_g_a_to_b_ev": 0.714}
{"tautomer_a": "O=CCNC(=O)NCS", "tautomer_b": "O=CCNC(O)=NCS", "delta_h_a_to_b_ev": 0.668, "delta_g_a_to_b_ev": 0.679}
{"tautomer_a": "O=CCNC(=O)NCS", "tautomer_b": "OC=CN=C(O)NCS", "delta_h_a_to_b_ev": 0.901, "delta_g_a_to_b_ev": 0.921}
{"tautomer_a": "CC(=O)Oc1ccc(C(N)=O)nc1", "tautomer_b": "C=C(O)Oc1ccc(C(N)=O)nc1", "delta_h_a_to_b_ev": 1.070, "delta_g_a_to_b_ev": 1.086}
{"tautomer_a": "CC(=O)Oc1ccc(C(N)=O)nc1", "tautomer_b": "C=C(O)Oc1ccc(C(=N)O)nc1", "delta_h_a_to_b_ev": 1.581, "delta_g_a_to_b_ev": 1.624}
{"tautomer_a": "CC(=O)Oc1ccc(C(N)=O)nc1", "tautomer_b": "CC(=O)Oc1ccc(C(=N)O)nc1", "delta_h_a_to_b_ev": 0.510, "delta_g_a_to_b_ev": 0.536}